Molecules relaxed and distorted: calculated positions (Å); atoms in the order of the SMILES, hydrogens last

**Nc1ccc([C@@H]2C=C[C@@H](O)C=C2)cc1**

Relaxed:
27
positions
N -0.121 -3.875 2.647
C -0.154 -2.623 2.025
C -0.652 -1.508 2.697
C -0.735 -0.279 2.052
C -0.328 -0.127 0.731
C -0.394 1.219 0.031
C -1.229 1.147 -1.213
C -0.774 1.438 -2.433
C 0.618 1.912 -2.709
O 0.597 3.158 -3.415
C 1.444 2.025 -1.466
C 0.987 1.739 -0.246
C 0.164 -1.249 0.064
C 0.249 -2.479 0.696
H 0.568 -4.502 2.266
H -0.057 -3.835 3.650
H -0.978 -1.602 3.725
H -1.122 0.577 2.592
H -0.882 1.908 0.730
H -2.253 0.818 -1.084
H -1.429 1.363 -3.293
H 1.105 1.232 -3.412
H 0.173 3.798 -2.836
H 2.456 2.387 -1.600
H 1.636 1.852 0.613
H 0.485 -1.154 -0.967
H 0.628 -3.339 0.158

0.443 eV higher:
27
positions
N -0.104 -3.869 2.665
C -0.138 -2.624 2.019
C -0.611 -1.502 2.686
C -0.695 -0.260 2.054
C -0.372 -0.144 0.753
C -0.368 1.231 0.051
C -1.218 1.148 -1.192
C -0.781 1.439 -2.454
C 0.632 1.914 -2.708
O 0.586 3.171 -3.406
C 1.469 2.062 -1.454
C 1.004 1.737 -0.275
C 0.169 -1.214 0.092
C 0.271 -2.487 0.674
H 0.571 -4.500 2.267
H -0.035 -3.831 3.667
H -0.990 -1.608 3.759
H -1.159 0.571 2.592
H -0.875 1.914 0.716
H -2.253 0.813 -1.096
H -1.415 1.401 -3.305
H 1.068 1.223 -3.402
H 0.161 3.797 -2.830
H 2.449 2.410 -1.585
H 1.634 1.860 0.643
H 0.502 -1.166 -0.959
H 0.628 -3.354 0.163

**N#CC/C=N/C(=O)CN**

Relaxed:
16
positions
N -1.803 -3.108 2.469
C -0.832 -2.511 2.278
C 0.375 -1.725 2.020
C 0.057 -0.488 1.227
N 0.703 -0.221 0.169
C 0.373 1.004 -0.473
O 0.346 2.058 0.113
C 0.146 0.851 -1.961
N -0.260 2.048 -2.657
H 0.804 -1.433 2.980
H 1.104 -2.323 1.480
H -0.730 0.165 1.609
H -0.593 0.060 -2.110
H 1.076 0.465 -2.383
H 0.389 2.798 -2.451
H -1.156 2.362 -2.312

1.468 eV higher:
16
positions
N -1.839 -3.113 2.467
C -0.790 -2.536 2.320
C 0.358 -1.725 1.953
C 0.039 -0.541 1.188
N 0.738 -0.239 0.224
C 0.389 1.037 -0.451
O 0.356 1.992 0.164
C 0.138 0.826 -2.045
N -0.203 1.999 -2.625
H 0.773 -1.440 3.014
H 1.068 -2.276 1.485
H -0.726 0.104 1.601
H -0.537 0.127 -2.113
H 1.109 0.446 -2.448
H 0.363 2.818 -2.414
H -1.088 2.372 -2.276

**O=C(O)/C=C/C=C\C=C/S**

Relaxed:
18
positions
O -3.537 -0.766 -0.230
C -3.149 -0.990 0.890
O -3.969 -1.446 1.863
C -1.775 -0.814 1.383
C -0.818 -0.357 0.558
C 0.550 -0.159 0.970
C 1.547 0.304 0.181
C 1.432 0.682 -1.207
C 2.457 1.141 -1.949
S 4.083 1.356 -1.335
H -4.840 -1.534 1.458
H -1.576 -1.062 2.416
H -1.109 -0.132 -0.461
H 0.785 -0.405 1.999
H 2.530 0.399 0.631
H 0.472 0.597 -1.697
H 2.305 1.405 -2.984
H 4.610 1.781 -2.485

0.220 eV higher:
18
positions
O -3.537 -0.766 -0.230
C -3.149 -0.990 0.890
O -3.969 -1.446 1.863
C -1.775 -0.814 1.383
C -0.818 -0.357 0.558
C 0.550 -0.159 0.970
C 1.547 0.304 0.181
C 1.432 0.682 -1.207
C 2.457 1.141 -1.949
S 4.126 1.390 -1.427
H -4.840 -1.534 1.458
H -1.576 -1.062 2.416
H -1.109 -0.132 -0.461
H 0.785 -0.405 1.999
H 2.530 0.399 0.631
H 0.472 0.597 -1.697
H 2.305 1.405 -2.984
H 4.610 1.781 -2.485

**COCC[C@H](C)OS(=O)(=O)O**

0.333 eV higher:
23
positions
C -0.843 -0.623 -2.337
O -1.109 -1.122 -1.157
C -1.791 -0.258 -0.176
C -0.966 0.942 0.270
C 0.322 0.603 0.999
C 0.972 1.794 1.660
O 1.242 0.095 -0.013
S 1.964 -1.276 0.273
O 2.590 -1.247 1.543
O 2.697 -1.541 -0.906
O 0.750 -2.245 0.406
H -1.755 -0.222 -2.785
H -0.083 0.154 -2.274
H -0.468 -1.440 -2.944
H -2.068 -0.858 0.690
H -2.709 0.088 -0.660
H -1.598 1.521 0.947
H -0.728 1.594 -0.572
H 0.148 -0.188 1.731
H 1.157 2.579 0.927
H 0.321 2.190 2.440
H 1.917 1.498 2.108
H 0.064 -1.994 -0.268

Relaxed:
23
positions
C -0.843 -0.623 -2.337
O -1.132 -1.166 -1.055
C -1.791 -0.258 -0.176
C -0.966 0.942 0.270
C 0.322 0.603 0.999
C 0.972 1.794 1.660
O 1.242 0.095 -0.013
S 1.964 -1.276 0.273
O 2.590 -1.247 1.543
O 2.697 -1.541 -0.906
O 0.750 -2.245 0.406
H -1.755 -0.222 -2.785
H -0.083 0.154 -2.274
H -0.468 -1.440 -2.944
H -2.068 -0.858 0.690
H -2.709 0.088 -0.660
H -1.598 1.521 0.947
H -0.728 1.594 -0.572
H 0.148 -0.188 1.731
H 1.157 2.579 0.927
H 0.321 2.190 2.440
H 1.917 1.498 2.108
H 0.064 -1.994 -0.268

**O=C(Cc1ccccc1)[C@H](O)c1ccncc1**

Relaxed:
30
positions
O -1.352 -1.032 2.677
C -0.310 -0.746 2.127
C 0.391 -1.695 1.187
C -0.180 -1.552 -0.210
C -1.544 -1.734 -0.433
C -2.074 -1.559 -1.706
C -1.249 -1.203 -2.767
C 0.114 -1.031 -2.551
C 0.644 -1.209 -1.278
C 0.297 0.637 2.376
O -0.573 1.393 3.165
C 0.599 1.326 1.068
C -0.432 1.803 0.265
C -0.115 2.363 -0.964
N 1.133 2.486 -1.429
C 2.114 2.044 -0.642
C 1.900 1.461 0.604
H 0.231 -2.706 1.563
H 1.460 -1.488 1.166
H -2.191 -1.996 0.393
H -3.134 -1.699 -1.868
H -1.663 -1.059 -3.755
H 0.763 -0.748 -3.368
H 1.702 -1.056 -1.110
H 1.247 0.465 2.903
H -1.279 0.786 3.430
H -1.460 1.734 0.590
H -0.900 2.729 -1.613
H 3.120 2.163 -1.021
H 2.740 1.124 1.198

0.407 eV higher:
30
positions
O -1.352 -1.032 2.677
C -0.310 -0.746 2.127
C 0.391 -1.695 1.187
C -0.180 -1.552 -0.210
C -1.544 -1.734 -0.433
C -2.074 -1.559 -1.706
C -1.249 -1.203 -2.767
C 0.114 -1.031 -2.551
C 0.644 -1.209 -1.278
C 0.297 0.637 2.376
O -0.573 1.393 3.165
C 0.599 1.326 1.068
C -0.432 1.803 0.265
C -0.115 2.363 -0.964
N 1.034 2.530 -1.508
C 2.114 2.044 -0.642
C 1.900 1.461 0.604
H 0.231 -2.706 1.563
H 1.460 -1.488 1.166
H -2.191 -1.996 0.393
H -3.134 -1.699 -1.868
H -1.663 -1.059 -3.755
H 0.763 -0.748 -3.368
H 1.702 -1.056 -1.110
H 1.247 0.465 2.903
H -1.279 0.786 3.430
H -1.460 1.734 0.590
H -0.900 2.729 -1.613
H 3.120 2.163 -1.021
H 2.740 1.124 1.198

**C=CC/C=C/[C@H](C=O)Cc1ccccc1**

Relaxed:
31
positions
C -0.613 4.248 -2.429
C 0.164 3.168 -2.393
C -0.317 1.791 -2.032
C 0.324 1.296 -0.769
C 1.100 0.217 -0.689
C 1.741 -0.281 0.576
C 3.241 -0.120 0.439
O 4.030 -1.032 0.447
C 1.357 -1.727 0.899
C -0.115 -1.864 1.174
C -0.996 -2.292 0.183
C -2.363 -2.369 0.429
C -2.868 -2.019 1.675
C -1.998 -1.592 2.673
C -0.633 -1.516 2.422
H -1.672 4.184 -2.208
H -0.216 5.220 -2.681
H 1.222 3.262 -2.613
H -0.092 1.094 -2.842
H -1.402 1.815 -1.908
H 0.128 1.876 0.128
H 1.293 -0.372 -1.583
H 1.429 0.380 1.393
H 3.581 0.923 0.304
H 1.648 -2.364 0.063
H 1.939 -2.059 1.759
H -0.607 -2.568 -0.789
H -3.030 -2.706 -0.352
H -3.929 -2.080 1.869
H -2.382 -1.323 3.647
H 0.040 -1.190 3.206

2.168 eV higher:
31
positions
C -0.671 4.247 -2.435
C 0.119 3.155 -2.368
C -0.294 1.857 -2.049
C 0.411 1.277 -0.812
C 1.091 0.194 -0.632
C 1.794 -0.271 0.544
C 3.243 -0.143 0.405
O 4.037 -1.133 0.477
C 1.353 -1.748 0.895
C -0.095 -1.787 1.224
C -0.990 -2.306 0.149
C -2.335 -2.350 0.457
C -2.876 -1.974 1.658
C -2.028 -1.602 2.608
C -0.592 -1.587 2.427
H -1.651 4.206 -2.219
H -0.197 5.279 -2.709
H 1.266 3.285 -2.635
H -0.162 1.023 -2.757
H -1.348 1.813 -1.811
H 0.187 1.945 0.127
H 1.328 -0.362 -1.600
H 1.433 0.398 1.378
H 3.552 0.891 0.341
H 1.668 -2.332 0.067
H 2.019 -2.114 1.775
H -0.631 -2.586 -0.762
H -3.016 -2.764 -0.361
H -3.923 -2.068 1.848
H -2.370 -1.320 3.625
H 0.045 -1.156 3.198